Enthalpies of isomers (calculated, gas phase, 298.15 K, ±1.1 kJ/mol)

C2H6BN3O2

isomer,relative enthalpy (kJ/mol)
[N-]=[N+]=NCCB(O)O,88
C[C@@H](N=[N+]=[N-])B(O)O,78
OB(O)[C@@H]1CN=NN1,64
OB(O)N1CCN=N1,0

C6H12N2O2

isomer,relative enthalpy (kJ/mol)
CN(C)C/C=C\C[N+](=O)[O-],6
CN(C)C/C=C/C[N+](=O)[O-],0

C13H27N2O2P

isomer,relative enthalpy (kJ/mol)
CN(C)[C@@]1(CO[C@@H]2N[C@H]2P(C)C)CC[C@H](CO)C1,13
CN(C)[C@@]1(CO[C@H]2N[C@@H]2P(C)C)CC[C@@H](CO)C1,7
CN(C)[C@@]1(CO[C@H]2N[C@@H]2P(C)C)CC[C@H](CO)C1,3
CN(C)[C@@]1(CO[C@@H]2N[C@@H]2P(C)C)CC[C@@H](CO)C1,0

C16H20Cl2OS

isomer,relative enthalpy (kJ/mol)
Cc1ccccc1O[C@@H]1CC[C@@H]2SCCC[C@@]2(Cl)[C@@H]1Cl,29
Cc1ccccc1O[C@@H]1CC[C@@H]2SCCC[C@]2(Cl)[C@H]1Cl,21
Cc1ccccc1O[C@@H]1CC[C@H]2SCCC[C@@]2(Cl)[C@@H]1Cl,9
Cc1ccccc1O[C@@H]1CC[C@@H]2SCCC[C@@]2(Cl)[C@H]1Cl,0

C7H16O2Si

isomer,relative enthalpy (kJ/mol)
C[Si](C)(C)O/C=C/CCO,1
C[Si](C)(C)O/C=C\CCO,0

C13H13NO

isomer,relative enthalpy (kJ/mol)
N#C[C@@H]1C[C@@H](c2ccccc2)CCC1=O,7
N#C[C@@H]1C[C@H](c2ccccc2)CCC1=O,0